**Bond strengths (computed, isolated molecules, 298.15 K, some bonds left out, ±0.6 kcal/mol)**

**C=CCCC(=O)OC(=O)Cc1ccc(C#N)cc1**

bond	radicals formed	bond dissociation enthalpy (kcal/mol)
C-C	C=CCCC(=O)OC(=O)Cc1cc[c]cc1 + [C]#N	133.4
C-H	C=CCCC(=O)OC(=O)Cc1c[c]c(C#N)cc1 + hydrogen atom, [H]	114.7
C-H	C=CCCC(=O)OC(=O)Cc1[c]cc(C#N)cc1 + hydrogen atom, [H]	113.3
C-H	[CH]=CCCC(=O)OC(=O)Cc1ccc(C#N)cc1 + hydrogen atom, [H]	111.3
C-H	C=[C]CCC(=O)OC(=O)Cc1ccc(C#N)cc1 + hydrogen atom, [H]	107.8
C-C	vinyl radical, [CH]=C + [CH2]CC(=O)OC(=O)Cc1ccc(C#N)cc1	101.4
C-C	[CH2]C(=O)OC(=O)CCC=C + N#Cc1cc[c]cc1	99.4
C-H	C=CC[CH]C(=O)OC(=O)Cc1ccc(C#N)cc1 + hydrogen atom, [H]	95.7
C-C	[CH2]CC=C + N#Cc1ccc(CC(=O)O[C]=O)cc1	92.6
C-O	C=CCC[C]=O + N#Cc1ccc(CC([O])=O)cc1	91.6
C-O	C=CCCC([O])=O + N#Cc1ccc(C[C]=O)cc1	91.3
C-H	C=C[CH]CC(=O)OC(=O)Cc1ccc(C#N)cc1 + hydrogen atom, [H]	86.9
C-H	C=CCCC(=O)OC(=O)[CH]c1ccc(C#N)cc1 + hydrogen atom, [H]	85.3
C-C	C=CCCC(=O)O[C]=O + [CH2]c1ccc(C#N)cc1	77.0
C-C	allyl radical, [CH2]C=C + [CH2]C(=O)OC(=O)Cc1ccc(C#N)cc1	72.2

**C=CCCC(=O)OC(=O)Cc1ccc(Cl)cc1**

bond	radicals formed	bond dissociation enthalpy (kcal/mol)
C-H	C=CCCC(=O)OC(=O)Cc1c[c]c(Cl)cc1 + hydrogen atom, [H]	114.3
C-H	C=CCCC(=O)OC(=O)Cc1[c]cc(Cl)cc1 + hydrogen atom, [H]	113.2
C-H	[CH]=CCCC(=O)OC(=O)Cc1ccc(Cl)cc1 + hydrogen atom, [H]	111.4
C-H	C=[C]CCC(=O)OC(=O)Cc1ccc(Cl)cc1 + hydrogen atom, [H]	108.1
C-C	vinyl radical, [CH]=C + [CH2]CC(=O)OC(=O)Cc1ccc(Cl)cc1	101.2
C-C	[CH2]C(=O)OC(=O)CCC=C + Clc1cc[c]cc1	99.8
C-Cl	C=CCCC(=O)OC(=O)Cc1cc[c]cc1 + chlorine atom, [Cl]	96.8
C-H	C=CC[CH]C(=O)OC(=O)Cc1ccc(Cl)cc1 + hydrogen atom, [H]	93.6
C-C	[CH2]CC=C + O=[C]OC(=O)Cc1ccc(Cl)cc1	92.3
C-O	C=CCCC([O])=O + O=[C]Cc1ccc(Cl)cc1	91.4
C-O	C=CCC[C]=O + [O]C(=O)Cc1ccc(Cl)cc1	91.3
C-H	C=CCCC(=O)OC(=O)[CH]c1ccc(Cl)cc1 + hydrogen atom, [H]	84.6
C-H	C=C[CH]CC(=O)OC(=O)Cc1ccc(Cl)cc1 + hydrogen atom, [H]	84.4
C-C	C=CCCC(=O)O[C]=O + [CH2]c1ccc(Cl)cc1	77.8
C-C	allyl radical, [CH2]C=C + [CH2]C(=O)OC(=O)Cc1ccc(Cl)cc1	72.0

**C=CCCC(=O)OC(=O)Cc1ccccc1**

bond	radicals formed	bond dissociation enthalpy (kcal/mol)
C-H	C=CCCC(=O)OC(=O)Cc1cc[c]cc1 + hydrogen atom, [H]	113.1
C-H	C=CCCC(=O)OC(=O)Cc1[c]cccc1 + hydrogen atom, [H]	113.0
C-H	C=CCCC(=O)OC(=O)Cc1c[c]ccc1 + hydrogen atom, [H]	112.9
C-H	[CH]=CCCC(=O)OC(=O)Cc1ccccc1 + hydrogen atom, [H]	110.8
C-H	C=[C]CCC(=O)OC(=O)Cc1ccccc1 + hydrogen atom, [H]	108.1
C-C	vinyl radical, [CH]=C + [CH2]CC(=O)OC(=O)Cc1ccccc1	100.7
C-C	[CH2]C(=O)OC(=O)CCC=C + phenyl radical, [c]1ccccc1	99.6
C-H	C=CC[CH]C(=O)OC(=O)Cc1ccccc1 + hydrogen atom, [H]	93.9
C-C	[CH2]CC=C + O=[C]OC(=O)Cc1ccccc1	92.3
C-O	C=CCCC([O])=O + O=[C]Cc1ccccc1	91.7
C-O	C=CCC[C]=O + [O]C(=O)Cc1ccccc1	91.5
C-H	C=CCCC(=O)OC(=O)[CH]c1ccccc1 + hydrogen atom, [H]	86.4
C-H	C=C[CH]CC(=O)OC(=O)Cc1ccccc1 + hydrogen atom, [H]	85.7
C-C	C=CCCC(=O)O[C]=O + benzyl radical, [CH2]c1ccccc1	78.6
C-C	allyl radical, [CH2]C=C + [CH2]C(=O)OC(=O)Cc1ccccc1	72.2

**CC#CCC(=O)OC(=O)CB(O)O**

bond	radicals formed	bond dissociation enthalpy (kcal/mol)
B-O	CC#CCC(=O)OC(=O)C[B]O + hydroxyl radical, [OH]	150.7
C-C	methyl radical, [CH3] + [C]#CCC(=O)OC(=O)CB(O)O	127.9
C-C	[C]#CC + [CH2]C(=O)OC(=O)CB(O)O	119.9
O-H	CC#CCC(=O)OC(=O)CB([O])O + hydrogen atom, [H]	116.4
C-B	[CH2]C(=O)OC(=O)CC#CC + O[B]O	105.7
C-H	CC#CCC(=O)OC(=O)[CH]B(O)O + hydrogen atom, [H]	95.0
C-O	CC#CCC([O])=O + O=[C]CB(O)O	92.7
C-C	CC#CCC(=O)O[C]=O + [CH2]B(O)O	92.5
C-O	CC#CC[C]=O + [O]C(=O)CB(O)O	92.4
C-H	CC#C[CH]C(=O)OC(=O)CB(O)O + hydrogen atom, [H]	83.9
C-C	[CH2]C#CC + O=[C]OC(=O)CB(O)O	78.8

**CC#CCC(=O)OC(=O)CC(F)F**

bond	radicals formed	bond dissociation enthalpy (kcal/mol)
C-C	methyl radical, [CH3] + [C]#CCC(=O)OC(=O)CC(F)F	127.0
C-F	CC#CCC(=O)OC(=O)C[CH]F + fluorine atom, [F]	120.7
C-C	[C]#CC + [CH2]C(=O)OC(=O)CC(F)F	119.2
C-H	CC#CCC(=O)OC(=O)C[C](F)F + hydrogen atom, [H]	103.0
C-H	CC#CCC(=O)OC(=O)[CH]C(F)F + hydrogen atom, [H]	97.8
C-O	CC#CC[C]=O + [O]C(=O)CC(F)F	92.0
C-H	[CH2]C#CCC(=O)OC(=O)CC(F)F + hydrogen atom, [H]	91.4
C-O	CC#CCC([O])=O + O=[C]CC(F)F	91.3
C-C	CC#CCC(=O)O[C]=O + [CH2]C(F)F	91.2
C-C	[CH2]C(=O)OC(=O)CC#CC + F[CH]F	90.1
C-H	CC#C[CH]C(=O)OC(=O)CC(F)F + hydrogen atom, [H]	82.9
C-C	[CH2]C#CC + O=[C]OC(=O)CC(F)F	78.2

**CC#CCC(=O)OC(=O)CSC**

bond	radicals formed	bond dissociation enthalpy (kcal/mol)
C-C	[C]#CC + [CH2]C(=O)OC(=O)CSC	118.8
C-C	methyl radical, [CH3] + [C]#CCC(=O)OC(=O)CSC	116.3
C-H	[CH2]SCC(=O)OC(=O)CC#CC + hydrogen atom, [H]	95.6
C-H	[CH2]C#CCC(=O)OC(=O)CSC + hydrogen atom, [H]	91.3
C-O	CC#CCC([O])=O + CSC[C]=O	90.3
C-O	CC#CC[C]=O + CSCC([O])=O	88.0
C-H	CC#CCC(=O)OC(=O)[CH]SC + hydrogen atom, [H]	84.8
C-H	CC#C[CH]C(=O)OC(=O)CSC + hydrogen atom, [H]	83.6
C-C	CC#CCC(=O)O[C]=O + [CH2]SC	82.7
C-C	[CH2]C#CC + CSCC(=O)O[C]=O	78.0
C-S	CC#CCC(=O)OC(=O)C[S] + methyl radical, [CH3]	75.8
C-S	[CH2]C(=O)OC(=O)CC#CC + C[S]	68.7